# Conformers of COC(=O)[C@H]1C[C@@H]2[C@H](C(=O)Nc3c[nH]cn3)CCC[C@@H]2O1, computed (isolated molecules, atoms numbered as in the SMILES, hydrogens last, ±0.4 kJ/mol)

conformer	shape	ΔE (kJ/mol)
1	C1-O2-C3-O4 2°; O2-C3-C5-C6 89°; C7-C8-C9-O10 -94°; C8-C9-N11-C12 -175°; C9-N11-C12-C13 -2°; C6 on C7 axial; C9 on C8 equatorial; O21 on C20 equatorial	0.0
2	C1-O2-C3-O4 1°; O2-C3-C5-C6 -75°; C7-C8-C9-O10 -89°; C8-C9-N11-C12 -177°; C9-N11-C12-C13 0°; C6 on C7 axial; C9 on C8 equatorial; O21 on C20 equatorial	2.3
3	C1-O2-C3-O4 1°; O2-C3-C5-C6 -71°; C7-C8-C9-O10 -93°; C8-C9-N11-C12 -175°; C9-N11-C12-C13 -2°; C6 on C7 axial; C9 on C8 equatorial; O21 on C20 equatorial	2.3
4	C1-O2-C3-O4 1°; O2-C3-C5-C6 87°; C7-C8-C9-O10 55°; C8-C9-N11-C12 179°; C9-N11-C12-C13 0°; C6 on C7 axial; C9 on C8 equatorial; O21 on C20 equatorial	3.6
5	C1-O2-C3-O4 0°; O2-C3-C5-C6 -85°; C7-C8-C9-O10 55°; C8-C9-N11-C12 179°; C9-N11-C12-C13 0°; C6 on C7 axial; C9 on C8 equatorial; O21 on C20 equatorial	4.5